**Conformers (computed, gas phase, atoms numbered as in the SMILES, hydrogens last, from a machine-learned potential, ±0.004 eV)**

**C[C@@H](C[P@](C)c1cc(NN)ccc1O)[C@@]12CC[C@@H]1CCCS2**

| conformer | shape | energy above the lowest (eV) |
| --- | --- | --- |
| 1 | C1-C2-C3-P4 -67°; C2-C3-P4-C5 -173°; C3-P4-C6-C7 45°; C7-C8-N9-N10 24°; C8-N9-N10-H34 34°; C2 on C15 axial; C16 on C15 axial; C17 on C18 axial | 0.000 |
| 2 | C1-C2-C3-P4 -72°; C2-C3-P4-C5 -73°; C3-P4-C6-C7 55°; C7-C8-N9-N10 24°; C8-N9-N10-H34 -152°; C2 on C15 axial; C16 on C15 axial; C17 on C18 axial | 0.150 |
| 3 | C1-C2-C3-P4 -93°; C2-C3-P4-C5 176°; C3-P4-C6-C7 57°; C7-C8-N9-N10 -152°; C8-N9-N10-H34 -87° | 0.192 |
| 4 | C1-C2-C3-P4 81°; C2-C3-P4-C5 -84°; C3-P4-C6-C7 65°; C7-C8-N9-N10 27°; C8-N9-N10-H34 32°; C2 on C15 axial; C16 on C15 axial; C17 on C18 axial | 0.194 |
| 5 | C1-C2-C3-P4 -74°; C2-C3-P4-C5 -80°; C3-P4-C6-C7 109°; C7-C8-N9-N10 -28°; C8-N9-N10-H34 -31° | 0.281 |

**C[C@@H](C[P@](C)c1cnccn1)c1ccccc1**

| conformer | shape | energy above the lowest (eV) |
| --- | --- | --- |
| 1 | C1-C2-C3-P4 72°; C2-C3-P4-C5 -170°; C3-P4-C6-C7 -130°; C1-C2-C12-C13 164° | 0.000 |
| 2 | C1-C2-C3-P4 -175°; C2-C3-P4-C5 31°; C3-P4-C6-C7 118°; C1-C2-C12-C13 110° | 0.041 |
| 3 | C1-C2-C3-P4 -174°; C2-C3-P4-C5 -92°; C3-P4-C6-C7 -133°; C1-C2-C12-C13 129° | 0.061 |
| 4 | C1-C2-C3-P4 -160°; C2-C3-P4-C5 48°; C3-P4-C6-C7 -61°; C1-C2-C12-C13 122° | 0.063 |
| 5 | C1-C2-C3-P4 -68°; C2-C3-P4-C5 -76°; C3-P4-C6-C7 -121°; C1-C2-C12-C13 115° | 0.108 |

**C[C@@H](C[P@@](C)c1nccnn1)N1CCCNC1**

| conformer | shape | energy above the lowest (eV) |
| --- | --- | --- |
| 1 | C1-C2-C3-P4 -172°; C2-C3-P4-C5 145°; C3-P4-C6-N7 38°; C1-C2-N12-C13 79°; C2 on N12 equatorial | 0.000 |
| 2 | C1-C2-C3-P4 -177°; C2-C3-P4-C5 175°; C3-P4-C6-N7 143°; C1-C2-N12-C13 80°; C2 on N12 equatorial | 0.003 |
| 3 | C1-C2-C3-P4 -67°; C2-C3-P4-C5 -31°; C3-P4-C6-N7 54°; C1-C2-N12-C13 -71°; C2 on N12 equatorial | 0.048 |
| 4 | C1-C2-C3-P4 -65°; C2-C3-P4-C5 102°; C3-P4-C6-N7 53°; C1-C2-N12-C13 -70°; C2 on N12 equatorial | 0.050 |
| 5 | C1-C2-C3-P4 -73°; C2-C3-P4-C5 168°; C3-P4-C6-N7 -157°; C1-C2-N12-C13 162°; C2 on N12 equatorial | 0.055 |